# Bond dissociation enthalpy by substituent (computed, gas phase, 298.15 K, ±0.5 kcal/mol)

substituent	molecule	product	bond dissociation enthalpy (kcal/mol)
fluoro	OCc1cccnc1F	OCc1c[c]cnc1F + [H]	114.5
mercapto	OCc1cccnc1S	OCc1c[c]cnc1S + [H]	113.9
isopropyl	CC(C)c1ncccc1CO	CC(C)c1nc[c]cc1CO + [H]	113.4
tert-butyl	CC(C)(C)c1ncccc1CO	CC(C)(C)c1nc[c]cc1CO + [H]	113.2
H	3-hydroxymethylpyridine (OCc1cccnc1)	OCc1c[c]cnc1 + [H]	113.1
hydroxymethyl	OCc1cccnc1CO	OCc1c[c]cnc1CO + [H]	113.8
ethyl	CCc1ncccc1CO	CCc1nc[c]cc1CO + [H]	113.4
methoxy	COc1ncccc1CO	COc1nc[c]cc1CO + [H]	114.3

substituent	molecule	product	bond dissociation enthalpy (kcal/mol)
trifluoromethyl	CCCCC(F)(F)F	CC[CH]CC(F)(F)F + [H]	99.9
methylsulfonyloxy	CCCCOS(C)(=O)=O	CC[CH]COS(C)(=O)=O + [H]	99.8
carbamoyl	CCCCC(N)=O	CC[CH]CC(N)=O + [H]	100.1
H	butane (CCCC)	C[CH]CC + [H]	98.7
aminomethyl	CCCCCN	CC[CH]CCN + [H]	98.6
isopropyl	CCCCC(C)C	CC[CH]CC(C)C + [H]	98.6
cyano	CCCCC#N	CC[CH]CC#N + [H]	100.3
fluoromethyl	CCCCCF	CC[CH]CCF + [H]	99.2

substituent	molecule	product	bond dissociation enthalpy (kcal/mol)
trimethylsilyl	C[Si](C)(C)CSCc1ccc(N)cc1	C[Si](C)(C)C[S] + [CH2]c1ccc(N)cc1	59.0
carboxy	Nc1ccc(CSCC(=O)O)cc1	[CH2]c1ccc(N)cc1 + O=C(O)C[S]	64.6
H	CSCc1ccc(N)cc1	C[S] + [CH2]c1ccc(N)cc1	60.8
4-chlorophenyl	Nc1ccc(CSCc2ccc(Cl)cc2)cc1	[CH2]c1ccc(N)cc1 + [S]Cc1ccc(Cl)cc1	64.6
tert-butyl	CC(C)(C)CSCc1ccc(N)cc1	CC(C)(C)C[S] + [CH2]c1ccc(N)cc1	60.8
formyl	Nc1ccc(CSCC=O)cc1	[CH2]c1ccc(N)cc1 + O=CC[S]	64.2
4-methoxyphenyl	COc1ccc(CSCc2ccc(N)cc2)cc1	COc1ccc(C[S])cc1 + [CH2]c1ccc(N)cc1	63.9